Conformers, computed (isolated molecules, atoms numbered as in the SMILES, hydrogens last, machine-learned potential, ±0.4 kJ/mol)

**C=C(/C=C/c1ccco1)COC**

{"conformer": "1", "shape": "C1-C2-C3-C4 -180°; C3-C4-C5-C6 -180°; C1-C2-C10-O11 124°; C2-C10-O11-C12 -65°", "delta_e_kj_per_mol": 0.0}
{"conformer": "2", "shape": "C1-C2-C3-C4 -180°; C3-C4-C5-C6 -180°; C1-C2-C10-O11 0°; C2-C10-O11-C12 180°", "delta_e_kj_per_mol": 2.7}
{"conformer": "3", "shape": "C1-C2-C3-C4 -179°; C3-C4-C5-C6 -179°; C1-C2-C10-O11 117°; C2-C10-O11-C12 180°", "delta_e_kj_per_mol": 4.3}
{"conformer": "4", "shape": "C1-C2-C3-C4 177°; C3-C4-C5-C6 180°; C1-C2-C10-O11 10°; C2-C10-O11-C12 82°", "delta_e_kj_per_mol": 4.9}
{"conformer": "5", "shape": "C1-C2-C3-C4 -180°; C3-C4-C5-C6 -1°; C1-C2-C10-O11 123°; C2-C10-O11-C12 -64°", "delta_e_kj_per_mol": 6.1}

**C=C(/C=C/c1ccco1)NC(C)=O**

{"conformer": "1", "shape": "C1-C2-C3-C4 -168°; C3-C4-C5-C6 -178°; C1-C2-N10-C11 12°; C2-N10-C11-C12 179°", "delta_e_kj_per_mol": 0.0}
{"conformer": "2", "shape": "C1-C2-C3-C4 -169°; C3-C4-C5-C6 10°; C1-C2-N10-C11 10°; C2-N10-C11-C12 179°", "delta_e_kj_per_mol": 4.7}
{"conformer": "3", "shape": "C1-C2-C3-C4 -171°; C3-C4-C5-C6 179°; C1-C2-N10-C11 45°; C2-N10-C11-C12 4°", "delta_e_kj_per_mol": 4.7}
{"conformer": "4", "shape": "C1-C2-C3-C4 37°; C3-C4-C5-C6 -178°; C1-C2-N10-C11 6°; C2-N10-C11-C12 -178°", "delta_e_kj_per_mol": 6.8}
{"conformer": "5", "shape": "C1-C2-C3-C4 -34°; C3-C4-C5-C6 177°; C1-C2-N10-C11 151°; C2-N10-C11-C12 -175°", "delta_e_kj_per_mol": 11.5}